Distorted molecules: calculated positions (Å) and forces (eV/Å, ±0.009); atoms in the order of the SMILES, hydrogens last

O[C@H](C[SiH3])C(F)F

Energy above the relaxed shape: 3.899 eV

Positions:
O1 -0.934 -0.635 -1.043
C2 -0.573 0.378 -0.010
C3 0.757 -0.120 0.603
Si4 1.807 -0.609 -0.913
C5 -1.719 0.481 0.877
F6 -1.044 1.654 1.944
F7 -2.884 1.150 0.281
H8 -1.964 -0.384 -1.547
H9 -0.304 1.401 -0.583
H10 1.241 0.654 1.097
H11 0.504 -0.963 1.149
H12 1.668 -1.927 -1.483
H13 2.112 0.321 -1.815
H14 3.300 -1.050 -0.324
H15 -1.746 -0.444 1.408

Forces:
O1 -4.093 1.528 -1.227
C2 1.463 2.018 -4.046
C3 -1.777 0.151 -3.552
Si4 2.491 -3.627 3.860
C5 0.564 5.571 0.824
F6 -2.233 -3.037 -2.312
F7 3.181 -2.498 2.055
H8 4.717 -0.784 2.440
H9 -1.082 -2.024 1.430
H10 0.665 1.136 1.280
H11 0.171 -1.599 1.497
H12 -0.903 -0.356 -0.453
H13 0.253 2.739 -2.382
H14 -1.700 0.998 -0.379
H15 -1.716 -0.216 0.961

OCCc1cccnc1C1CCC1

Energy above the relaxed shape: 5.024 eV

Positions:
O1 -2.459 -0.359 2.027
C2 -1.956 -1.341 1.409
C3 -0.376 -1.415 1.637
C4 0.223 -0.090 1.404
C5 0.524 0.703 2.520
C6 1.170 1.849 2.162
C7 1.500 2.340 0.919
N8 1.183 1.558 -0.160
C9 0.605 0.367 -0.130
C10 0.333 -0.468 -1.081
C11 -0.738 0.183 -2.230
C12 0.122 -0.397 -3.346
C13 1.330 -0.421 -2.310
H14 -2.261 0.448 1.909
H15 -2.404 -2.270 1.533
H16 -2.081 -1.195 0.308
H17 0.048 -2.165 1.051
H18 -0.335 -1.590 2.654
H19 0.343 0.382 3.537
H20 1.397 2.658 2.934
H21 1.843 3.277 0.636
H22 0.092 -1.452 -0.974
H23 -1.656 -0.023 -2.074
H24 -0.568 1.402 -2.181
H25 -0.185 -1.368 -3.660
H26 0.293 0.164 -4.182
H27 2.002 -1.246 -2.362
H28 1.952 0.412 -2.296

Forces:
O1 -6.379 -4.873 6.229
C2 4.964 -1.603 -5.949
C3 -2.717 1.252 -0.791
C4 0.962 0.317 -2.136
C5 -0.174 -1.481 -2.850
C6 1.662 5.427 2.407
C7 -2.509 -4.488 -0.823
N8 0.416 -0.005 -2.097
C9 1.157 4.904 13.479
C10 -1.140 -0.527 -10.185
C11 7.307 4.039 0.426
C12 1.072 -0.520 3.004
C13 -1.766 -1.702 -0.646
H14 2.900 8.511 -2.039
H15 -0.984 -1.540 1.256
H16 0.184 -0.175 0.059
H17 0.711 -1.401 -0.767
H18 0.631 -0.893 2.136
H19 -0.064 0.119 -0.115
H20 -0.226 -1.433 -0.478
H21 0.853 1.545 0.226
H22 -0.863 -2.349 1.205
H23 -6.405 -1.597 0.708
H24 -0.427 -3.154 0.002
H25 -0.155 -0.905 0.021
H26 0.205 1.668 -2.123
H27 0.330 -0.989 -0.066
H28 0.456 1.852 -0.090

Cc1ccc(COC(=S)Cc2ccco2)cc1

Energy above the relaxed shape: 0.155 eV

Positions:
C1 1.892 3.745 0.464
C2 0.827 2.709 0.681
C3 1.163 1.359 0.791
C4 0.188 0.389 0.981
C5 -1.157 0.752 1.051
C6 -2.218 -0.290 1.270
O7 -1.910 -1.500 0.556
C8 -2.066 -1.513 -0.765
S9 -2.793 -0.368 -1.666
C10 -1.411 -2.752 -1.329
C11 0.069 -2.643 -1.200
C12 1.019 -2.066 -1.979
C13 2.258 -2.212 -1.277
C14 1.962 -2.865 -0.127
O15 0.630 -3.135 -0.059
C16 -1.502 2.091 0.931
C17 -0.519 3.060 0.757
H18 2.371 3.613 -0.506
H19 2.668 3.675 1.225
H20 1.475 4.750 0.498
H21 2.118 1.085 0.730
H22 0.472 -0.652 1.056
H23 -3.194 0.078 0.959
H24 -2.257 -0.612 2.308
H25 -1.689 -2.851 -2.374
H26 -1.760 -3.623 -0.774
H27 0.849 -1.588 -2.927
H28 3.232 -1.881 -1.590
H29 2.553 -3.210 0.701
H30 -2.545 2.380 0.955
H31 -0.804 4.100 0.661

Forces:
C1 0.011 0.026 0.001
C2 -0.134 -0.026 0.002
C3 -3.556 1.016 0.229
C4 -0.071 0.074 0.005
C5 -0.015 -0.064 0.005
C6 -0.002 0.008 -0.029
O7 0.000 0.016 -0.015
C8 -0.015 0.013 0.019
S9 0.005 -0.012 0.006
C10 -0.005 0.007 -0.006
C11 0.013 -0.012 0.009
C12 -0.006 0.001 0.003
C13 0.000 -0.005 0.008
C14 0.012 0.010 -0.016
O15 -0.014 0.004 -0.015
C16 0.011 0.001 0.000
C17 0.025 0.065 -0.010
H18 0.002 0.002 -0.001
H19 0.007 0.002 0.001
H20 0.003 -0.016 0.000
H21 3.723 -1.069 -0.231
H22 0.000 -0.006 -0.003
H23 0.002 -0.005 0.004
H24 0.001 0.000 0.014
H25 0.000 0.000 0.008
H26 0.004 -0.010 0.001
H27 0.007 0.001 0.004
H28 0.000 -0.003 0.004
H29 -0.001 0.001 -0.002
H30 -0.007 0.003 0.000
H31 -0.001 -0.021 0.005